Computed bonds broken and formed (gas phase, 298.15 K, bond dissociation enthalpies in kJ/mol, ±2 kJ/mol)

NC(F)Sc1nnon1 + chloromethane (CCl) -> methane (C) + NC(F)(Cl)Sc1nnon1
Broken: H-C in NC(F)Sc1nnon1 401.2, C-Cl in chloromethane (CCl) 349.7
Formed: H-C in methane (C) 438.0, C-Cl in NC(F)(Cl)Sc1nnon1 320.4
ΔH = 750.9 - 758.4 = -7.5 kJ/mol

NC(O)c1cncnn1 + water (O) -> Oc1cncnn1 + NCO
Broken: C-C in NC(O)c1cncnn1 414.9, O-H in water (O) 496.4
Formed: C-O in Oc1cncnn1 481.5, C-H in NCO 395.9
ΔH = 911.3 - 877.4 = 33.9 kJ/mol

NC1(B(O)O)CCC1 + chloromethane (CCl) -> methane (C) + NC1(B(O)O)CCC1Cl
Broken: H-C in NC1(B(O)O)CCC1 414.4, C-Cl in chloromethane (CCl) 349.7
Formed: H-C in methane (C) 438.0, C-Cl in NC1(B(O)O)CCC1Cl 349.6
ΔH = 764.1 - 787.6 = -23.5 kJ/mol